Conformers, calculated (isolated molecules, atoms numbered as in the SMILES, hydrogens last, ±0.4 kJ/mol):

C[C@H](C1CCC1)N(CC(F)(F)F)c1cc([N+](=O)[O-])[nH]c1C[C@@H](O)Br

conformer: shape, energy above the lowest (kJ/mol)
1: C1-C2-C3-C4 59°; C1-C2-N7-C8 -80°; C2-N7-C8-C9 -105°; N7-C8-C9-F10 59°; C2-N7-C13-C14 -70°; hydrogen bond N19-H···O23 2.21 Å, 0.0
2: C1-C2-C3-C4 61°; C1-C2-N7-C8 -70°; C2-N7-C8-C9 -133°; N7-C8-C9-F10 180°; C2-N7-C13-C14 -70°; hydrogen bond N19-H···O23 2.28 Å, 1.5
3: C1-C2-C3-C4 167°; C1-C2-N7-C8 71°; C2-N7-C8-C9 -145°; N7-C8-C9-F10 -59°; C2-N7-C13-C14 -109°, 2.9
4: C1-C2-C3-C4 179°; C1-C2-N7-C8 -89°; C2-N7-C8-C9 -101°; N7-C8-C9-F10 -61°; C2-N7-C13-C14 -66°, 14.5
5: C1-C2-C3-C4 -40°; C1-C2-N7-C8 -71°; C2-N7-C8-C9 -97°; N7-C8-C9-F10 55°; C2-N7-C13-C14 -83°, 16.7

C[C@H]([C@H]1CC[C@H]2C[C@H]2[C@H]2OCC[C@@H]12)[C@@]12CCCC[C@H]1CCCCO2

1: C1-C2-C3-C4 -35°; C1-C2-C14-C15 -162°; C2 on C14 axial; O24 on C14 equatorial; C20 on C19 equatorial, 0.0
2: C1-C2-C3-C4 -36°; C1-C2-C14-C15 -159°; C2 on C14 axial; O24 on C14 equatorial; C20 on C19 equatorial, 2.0
3: C1-C2-C3-C4 -34°; C1-C2-C14-C15 -166°, 18.3
4: C1-C2-C3-C4 147°; C1-C2-C14-C15 176°; C2 on C14 axial; O24 on C14 equatorial; C20 on C19 equatorial, 21.9

C[C@H]([C@H]1CC[C@H]2C[C@@H]2[C@@H]2OCC[C@@H]12)[C@@]12CCCC[C@@H]1CCCCO2

1: C1-C2-C3-C4 -28°; C1-C2-C14-C15 62°, 0.0
2: C1-C2-C3-C4 44°; C1-C2-C14-C15 76°; C2 on C14 equatorial; O24 on C14 axial; C20 on C19 equatorial, 0.4
3: C1-C2-C3-C4 -65°; C1-C2-C14-C15 173°; C2 on C14 axial; O24 on C14 equatorial; C20 on C19 axial, 9.4
4: C1-C2-C3-C4 -55°; C1-C2-C14-C15 -165°; C2 on C14 axial; O24 on C14 equatorial; C20 on C19 axial, 13.3
5: C1-C2-C3-C4 -64°; C1-C2-C14-C15 172°, 20.1

C[C@H]([C@H]1CC[C@@H]2C[C@@H]2[C@H]2OCC[C@H]12)[C@]12CCCC[C@H]1CCCCO2

1: C1-C2-C3-C4 -42°; C1-C2-C14-C15 -45°; C2 on C14 axial; O24 on C14 equatorial; C20 on C19 axial, 0.0
2: C1-C2-C3-C4 -43°; C1-C2-C14-C15 -49°, 25.2
3: C1-C2-C3-C4 -69°; C1-C2-C14-C15 41°, 30.1
4: C1-C2-C3-C4 -46°; C1-C2-C14-C15 -68°, 37.8

C[C@H]([C@H]1CC[C@@H]2C[C@@H]3CC[C@]321)N1CCCNC1

1: C1-C2-C3-C4 44°; C1-C2-N12-C13 50°; C2 on N12 equatorial, 0.0
2: C1-C2-C3-C4 44°; C1-C2-N12-C13 49°, 29.8
3: C1-C2-C3-C4 47°; C1-C2-N12-C13 -78°, 31.3

C[C@H]([C@H]1CC[C@H]2CC[C@H]3CCOC[C@H]3[C@H]2C1)[C@@H]1Cc2ccccc21

1: C1-C2-C3-C4 -64°; C1-C2-C17-C18 -73°, 0.0
2: C1-C2-C3-C4 162°; C1-C2-C17-C18 46°, 5.2
3: C1-C2-C3-C4 -67°; C1-C2-C17-C18 42°, 6.4
4: C1-C2-C3-C4 49°; C1-C2-C17-C18 57°, 6.8
5: C1-C2-C3-C4 -56°; C1-C2-C17-C18 172°, 10.6